**Calculated proton affinities (gas phase, 298.15 K, from a machine-learned potential, ±2 kJ/mol)**

**CC(=O)OCC(N)(O)CN**

ion formed: atom, proton affinity (kJ/mol)
CC(=O)OCC(N)(O)C[NH3+]: N, 965
CC(=O)OCC([NH3+])(O)CN: N, 960

**CC(C)(C)c1cc(S)nc(-c2ccccc2)n1**

CC(C)(C)c1cc(S)nc(-c2ccccc2)[nH+]1: N, 956
CC(C)(C)c1cc(S)[nH+]c(-c2ccccc2)n1: N, 934
CC(C)(C)c1cc([SH2+])nc(-c2ccccc2)n1: S, 777

**C=CC(OC(C)=N)S(C)=O**

C=CC(OC(C)=[NH2+])S(C)=O: N, 967

**Cn1nnnc1NS(=O)(=O)c1snc2c1CCC1CC(CN)C1N2**

Cn1nnnc1NS(=O)(=O)c1snc2c1CCC1CC(C[NH3+])C1N2: N, 978
Cn1nnnc1NS(=O)(=O)c1s[nH+]c2c1CCC1CC(CN)C1N2: N, 949
Cn1nnnc1NS(=O)(=O)c1snc2c1CCC1CC(CN)C1[NH2+]2: N, 934
Cn1nn[nH+]c1NS(=O)(=O)c1snc2c1CCC1CC(CN)C1N2: N, 909
Cn1n[nH+]nc1NS(=O)(=O)c1snc2c1CCC1CC(CN)C1N2: N, 896
Cn1[nH+]nnc1NS(=O)(=O)c1snc2c1CCC1CC(CN)C1N2: N, 834

**CC(C)CNC(=O)C(N)C(C)C**

CC(C)CNC(=[OH+])C(N)C(C)C: O, 947
CC(C)CNC(=O)C([NH3+])C(C)C: N, 945

**CC(C)(C)CNc1cccc(-c2ccccc2)c1**

CC(C)(C)C[NH2+]c1cccc(-c2ccccc2)c1: N, 944

**CC#CC(O)C(=O)CCOC**

CC#CC(O)C(=[OH+])CCOC: O, 875
CC#CC(O)C(=O)CC[OH+]C: O, 874

**N#CN1CCN(N)CC1**

N#CN1CC[NH+](N)CC1: N, 889
[NH+]#CN1CCN(N)CC1: N, 866
N#CN1CCN([NH3+])CC1: N, 859
N#C[NH+]1CCN(N)CC1: N, 816

**C=CC(N)C(=O)NCOC(F)(F)F**

C=CC([NH3+])C(=O)NCOC(F)(F)F: N, 905
C=CC(N)C(=[OH+])NCOC(F)(F)F: O, 888

**FC(F)(F)OCC=S**

FC(F)(F)OCC=[SH+]: S, 790

**O=C1OC(C(F)(F)F)CC1F**

[OH+]=C1OC(C(F)(F)F)CC1F: O, 772

**CC(C)(C)c1ccc(O)cn1**

CC(C)(C)c1ccc(O)c[nH+]1: N, 961
CC(C)(C)c1ccc([OH2+])cn1: O, 733